# Enthalpies of isomers of C14H16N4O4S (calculated, isolated molecules, 298.15 K, from a machine-learned potential, ±0.3 kcal/mol)

| isomer | relative enthalpy (kcal/mol) |
| --- | --- |
| CS(=O)(=O)c1ccccc1/C=N\[C@@]1(CN)COCc2onnc21 | 6.5 |
| CS(=O)(=O)c1ccccc1/C=N/[C@@]1(CN)COCc2onnc21 | 0.0 |